Enthalpies of isomers, calculated (isolated molecules, 298.15 K)

**C5H11O3P (±0.018 eV)**

isomer: enthalpy above the lowest of these (eV)
CP(C)(=O)CCC(=O)O: 0.000
CP(C)C(O)(O)CC=O: 2.435

**C12H13N3O5S (±0.04 eV)**

CC#C[C@]1(C(=O)Nc2nc(SC)n(C(=O)O)c2O)C[C@H]1O: 0.000
CCO[C@H]1[C@@H](O)Oc2nnsc2[C@@H]1C(=O)Nc1ccco1: 0.430

**C14H17N3O2 (±0.04 eV)**

NC(=O)n1ccc2c(CN[C@H]3CCOC3)cccc21: 0.000
C#Cc1c[nH]c2c1CC[C@H](C(N)=O)C[C@@]2(C)C(N)=O: 0.079
COC(=O)c1ccc(N(C)C)n1/C=C\c1cc[nH]c1: 1.276
COc1ccc2cc(N(C)C)cc(N(N)C=O)c2c1: 1.331
c1cncc(O[C@H]2COC[C@@H](Cn3cccn3)C2)c1: 1.552